Proton affinities (computed, isolated molecules, 298.15 K, from a machine-learned potential, ±0.6 kcal/mol)

C=CC(SC#N)c1ccc(Cl)cc1:

| ion formed | atom | proton affinity (kcal/mol) |
| --- | --- | --- |
| C=CC(SC#[NH+])c1ccc(Cl)cc1 | N | 196.6 |

C=CC(SC#N)c1ccccc1:

| ion formed | atom | proton affinity (kcal/mol) |
| --- | --- | --- |
| C=CC(SC#[NH+])c1ccccc1 | N | 198.5 |